Bond dissociation enthalpies, calculated (isolated molecules, 298.15 K, machine-learned potential, ±2 kJ/mol)

COC1=NOCC1

| bond | radicals formed | bond dissociation enthalpy (kJ/mol) |
| --- | --- | --- |
| C-O | [CH3] (methyl radical) + [O]C1=NOCC1 | 243 |
| C-O | C[O] (methoxy radical) + [C]1=NOCC1 | 446 |
| C-H | [CH2]OC1=NOCC1 + [H] (hydrogen atom) | 418 |
| C-H | COC1=NO[CH]C1 + [H] (hydrogen atom) | 389 |
| C-H | COC1=NOC[CH]1 + [H] (hydrogen atom) | 361 |

CC1CCC(Cl)CC1

| bond | radicals formed | bond dissociation enthalpy (kJ/mol) |
| --- | --- | --- |
| C-C | [CH3] (methyl radical) + ClC1CC[CH]CC1 | 375 |
| C-Cl | CC1CC[CH]CC1 + [Cl] (chlorine atom) | 361 |
| C-H | [CH2]C1CCC(Cl)CC1 + [H] (hydrogen atom) | 426 |
| C-H | C[C]1CCC(Cl)CC1 + [H] (hydrogen atom) | 408 |
| C-H | CC1[CH]CC(Cl)CC1 + [H] (hydrogen atom) | 415 |
| C-H | CC1C[CH]C(Cl)CC1 + [H] (hydrogen atom) | 411 |
| C-H | CC1CC[C](Cl)CC1 + [H] (hydrogen atom) | 404 |

C=C(C)C1C=C1F

| bond | radicals formed | bond dissociation enthalpy (kJ/mol) |
| --- | --- | --- |
| C-C | C=[C]C1C=C1F + [CH3] (methyl radical) | 415 |
| C-C | C=[C]C + FC1=C[CH]1 | 388 |
| C-F | C=C(C)C1[C]=C1 + [F] (fluorine atom) | 466 |
| C-H | [CH]=C(C)C1C=C1F + [H] (hydrogen atom) | 469 |
| C-H | [CH2]C(=C)C1C=C1F + [H] (hydrogen atom) | 365 |
| C-H | C=C(C)[C]1C=C1F + [H] (hydrogen atom) | 371 |
| C-H | C=C(C)C1[C]=C1F + [H] (hydrogen atom) | 462 |

FC(F)(F)OC=CCS

| bond | radicals formed | bond dissociation enthalpy (kJ/mol) |
| --- | --- | --- |
| C-F | [F] (fluorine atom) + F[C](F)OC=CCS | 535 |
| C-O | F[C](F)F + [O]C=CCS | 322 |
| C-O | [O]C(F)(F)F + [CH]=CCS | 459 |
| C-C | [CH]=COC(F)(F)F + [CH2]S | 411 |
| C-S | [CH2]C=COC(F)(F)F + [SH] (sulfanyl radical) | 249 |
| C-H | FC(F)(F)O[C]=CCS + [H] (hydrogen atom) | 472 |
| C-H | FC(F)(F)OC=[C]CS + [H] (hydrogen atom) | 466 |
| C-H | FC(F)(F)OC=C[CH]S + [H] (hydrogen atom) | 346 |
| S-H | FC(F)(F)OC=CC[S] + [H] (hydrogen atom) | 367 |

CON=CC1CCCC1

| bond | radicals formed | bond dissociation enthalpy (kJ/mol) |
| --- | --- | --- |
| C-O | [CH3] (methyl radical) + [O]N=CC1CCCC1 | 265 |
| N-O | C[O] (methoxy radical) + [N]=CC1CCCC1 | 224 |
| C-C | [CH]=NOC + [CH]1CCCC1 | 393 |
| C-H | [CH2]ON=CC1CCCC1 + [H] (hydrogen atom) | 407 |
| C-H | CON=[C]C1CCCC1 + [H] (hydrogen atom) | 436 |
| C-H | CON=C[C]1CCCC1 + [H] (hydrogen atom) | 346 |
| C-H | CON=CC1[CH]CCC1 + [H] (hydrogen atom) | 407 |
| C-H | CON=CC1C[CH]CC1 + [H] (hydrogen atom) | 403 |

OCC(O)C(O)B(O)O

| bond | radicals formed | bond dissociation enthalpy (kJ/mol) |
| --- | --- | --- |
| C-O | [OH] (hydroxyl radical) + [CH2]C(O)C(O)B(O)O | 402 |
| C-C | [CH2]O + O[CH]C(O)B(O)O | 356 |
| C-O | OC[CH]C(O)B(O)O + [OH] (hydroxyl radical) | 403 |
| C-C | O[CH]CO + O[CH]B(O)O | 314 |
| C-O | OCC(O)[CH]B(O)O + [OH] (hydroxyl radical) | 374 |
| C-B | O[CH]C(O)CO + O[B]O | 407 |
| B-O | O[B]C(O)C(O)CO + [OH] (hydroxyl radical) | 638 |
| O-H | [O]CC(O)C(O)B(O)O + [H] (hydrogen atom) | 440 |
| C-H | O[CH]C(O)C(O)B(O)O + [H] (hydrogen atom) | 408 |
| C-H | OC[C](O)C(O)B(O)O + [H] (hydrogen atom) | 403 |
| O-H | [O]C(CO)C(O)B(O)O + [H] (hydrogen atom) | 451 |
| C-H | OCC(O)[C](O)B(O)O + [H] (hydrogen atom) | 358 |
| O-H | [O]C(B(O)O)C(O)CO + [H] (hydrogen atom) | 425 |
| O-H | [O]B(O)C(O)C(O)CO + [H] (hydrogen atom) | 485 |